# Bond strengths of O=C(Cc1ccccc1)c1cccc(Br)c1 (computed, isolated molecules, 298.15 K, ±3 kJ/mol)

bond: radicals formed; bond dissociation enthalpy (kJ/mol)
C-H: O=C(Cc1ccccc1)c1cc[c]c(Br)c1 + hydrogen atom ([H]); 477.5
C-H: O=C(Cc1cc[c]cc1)c1cccc(Br)c1 + hydrogen atom ([H]); 473.0
C-H: O=C(Cc1ccccc1)c1c[c]cc(Br)c1 + hydrogen atom ([H]); 471.9
C-H: O=C(Cc1c[c]ccc1)c1cccc(Br)c1 + hydrogen atom ([H]); 471.6
C-H: O=C(Cc1[c]cccc1)c1cccc(Br)c1 + hydrogen atom ([H]); 471.0
C-H: O=C(Cc1ccccc1)c1[c]ccc(Br)c1 + hydrogen atom ([H]); 470.3
C-H: O=C(Cc1ccccc1)c1[c]c(Br)ccc1 + hydrogen atom ([H]); 470.2
C-C: O=[C]Cc1ccccc1 + Brc1c[c]ccc1; 410.8
C-C: [CH2]C(=O)c1cccc(Br)c1 + phenyl radical ([c]1ccccc1); 406.7
C-H: O=C([CH]c1ccccc1)c1cccc(Br)c1 + hydrogen atom ([H]); 351.6
C-Br: O=C(Cc1ccccc1)c1c[c]ccc1 + bromine atom ([Br]); 342.6
C-C: O=[C]c1cccc(Br)c1 + benzyl radical ([CH2]c1ccccc1); 303.1